Bond strengths, calculated (gas phase, 298.15 K, from a machine-learned potential, ±3 kJ/mol):

CNC1CNCCC1Cc1cc(C(N)=O)nnn1

bond: radicals formed | bond dissociation enthalpy (kJ/mol)
N-H: CNC1CNCCC1Cc1cc(C([NH])=O)nnn1 + [H] (hydrogen atom) | 489
C-H: CNC1CNCCC1Cc1[c]c(C(N)=O)nnn1 + [H] (hydrogen atom) | 475
C-N: CNC1CNCCC1Cc1cc([C]=O)nnn1 + [NH2] (amino radical) | 445
C-C: [CH2]C1CCNCC1NC + NC(=O)c1c[c]nnn1 | 429
C-H: CNC1CNC[CH]C1Cc1cc(C(N)=O)nnn1 + [H] (hydrogen atom) | 416
C-C: CNC1CNCCC1Cc1c[c]nnn1 + N[C]=O | 413
C-H: CNC1CNCC[C]1Cc1cc(C(N)=O)nnn1 + [H] (hydrogen atom) | 405
N-H: CNC1C[N]CCC1Cc1cc(C(N)=O)nnn1 + [H] (hydrogen atom) | 395
N-H: C[N]C1CNCCC1Cc1cc(C(N)=O)nnn1 + [H] (hydrogen atom) | 392
C-H: CNC1CN[CH]CC1Cc1cc(C(N)=O)nnn1 + [H] (hydrogen atom) | 389
C-H: CNC1[CH]NCCC1Cc1cc(C(N)=O)nnn1 + [H] (hydrogen atom) | 386
C-H: [CH2]NC1CNCCC1Cc1cc(C(N)=O)nnn1 + [H] (hydrogen atom) | 384
C-H: CN[C]1CNCCC1Cc1cc(C(N)=O)nnn1 + [H] (hydrogen atom) | 381
C-H: CNC1CNCCC1[CH]c1cc(C(N)=O)nnn1 + [H] (hydrogen atom) | 371
C-N: C[NH] + NC(=O)c1cc(CC2[CH]CNCC2)nnn1 | 349
C-C: CNC1[CH]CCNC1 + [CH2]c1cc(C(N)=O)nnn1 | 334
C-N: [CH3] (methyl radical) + [NH]C1CNCCC1Cc1cc(C(N)=O)nnn1 | 334

CNC1CNCCCC1NS(=O)(=O)C1CCCS1

N-H: CNC1CNCCCC1[N]S(=O)(=O)C1CCCS1 + [H] (hydrogen atom) | 436
C-H: CNC1CNC[CH]CC1NS(=O)(=O)C1CCCS1 + [H] (hydrogen atom) | 416
C-H: CNC1CNCC[CH]C1NS(=O)(=O)C1CCCS1 + [H] (hydrogen atom) | 415
C-H: CNC1CNCCCC1NS(=O)(=O)C1C[CH]CS1 + [H] (hydrogen atom) | 414
C-H: CNC1CNCCCC1NS(=O)(=O)C1[CH]CCS1 + [H] (hydrogen atom) | 410
C-H: CNC1CNCCC[C]1NS(=O)(=O)C1CCCS1 + [H] (hydrogen atom) | 408
N-H: C[N]C1CNCCCC1NS(=O)(=O)C1CCCS1 + [H] (hydrogen atom) | 408
N-H: CNC1C[N]CCCC1NS(=O)(=O)C1CCCS1 + [H] (hydrogen atom) | 400
C-H: CNC1CN[CH]CCC1NS(=O)(=O)C1CCCS1 + [H] (hydrogen atom) | 399
C-N: CNC1[CH]CCCNC1 + [NH]S(=O)(=O)C1CCCS1 | 391
C-H: [CH2]NC1CNCCCC1NS(=O)(=O)C1CCCS1 + [H] (hydrogen atom) | 387
C-H: CNC1CNCCCC1NS(=O)(=O)C1CC[CH]S1 + [H] (hydrogen atom) | 386
C-H: CNC1[CH]NCCCC1NS(=O)(=O)C1CCCS1 + [H] (hydrogen atom) | 384
C-H: CN[C]1CNCCCC1NS(=O)(=O)C1CCCS1 + [H] (hydrogen atom) | 384
C-H: CNC1CNCCCC1NS(=O)(=O)[C]1CCCS1 + [H] (hydrogen atom) | 379
C-N: [CH3] (methyl radical) + [NH]C1CNCCCC1NS(=O)(=O)C1CCCS1 | 349
C-N: C[NH] + O=S(=O)(NC1[CH]CNCCC1)C1CCCS1 | 345
N-S: CNC1CNCCCC1[NH] + O=[S](=O)C1CCCS1 | 331
C-S: CNC1CNCCCC1N[S](=O)=O + [CH]1CCCS1 | 279

CNC1CNCCCN1

C-H: CNC1CNC[CH]CN1 + [H] (hydrogen atom) | 402
N-H: CNC1C[N]CCCN1 + [H] (hydrogen atom) | 392
N-H: C[N]C1CNCCCN1 + [H] (hydrogen atom) | 391
N-H: CNC1CNCCC[N]1 + [H] (hydrogen atom) | 387
C-H: CNC1[CH]NCCCN1 + [H] (hydrogen atom) | 384
C-H: CNC1CNCC[CH]N1 + [H] (hydrogen atom) | 383
C-H: [CH2]NC1CNCCCN1 + [H] (hydrogen atom) | 381
C-H: CNC1CN[CH]CCN1 + [H] (hydrogen atom) | 375
C-H: CN[C]1CNCCCN1 + [H] (hydrogen atom) | 371
C-N: [CH3] (methyl radical) + [NH]C1CNCCCN1 | 342
C-N: C[NH] + [CH]1CNCCCN1 | 317